Conformers, computed (gas phase, atoms numbered as in the SMILES, hydrogens last, from a machine-learned potential, ±0.4 kJ/mol)

CN[C@@H](O)[C@@H]1C[C@@H]1N(C)C(C)=O

conformer	shape	relative energy (kJ/mol)
1	C1-N2-C3-O4 74°; N2-C3-O4-H18 44°; N2-C3-C5-C6 167°; C6-C7-N8-C9 55°; C7-N8-C10-C11 -172°; hydrogen bond N2-H···O12 2.10 Å	0.00
2	C1-N2-C3-O4 66°; N2-C3-O4-H18 -67°; N2-C3-C5-C6 169°; C6-C7-N8-C9 29°; C7-N8-C10-C11 -2°	9.82
3	C1-N2-C3-O4 -60°; N2-C3-O4-H18 -177°; N2-C3-C5-C6 -96°; C6-C7-N8-C9 47°; C7-N8-C10-C11 13°	11.09
4	C1-N2-C3-O4 -59°; N2-C3-O4-H18 172°; N2-C3-C5-C6 -95°; C6-C7-N8-C9 -145°; C7-N8-C10-C11 -23°	11.79
5	C1-N2-C3-O4 -59°; N2-C3-O4-H18 175°; N2-C3-C5-C6 -97°; C6-C7-N8-C9 62°; C7-N8-C10-C11 -170°	12.82

CN[C@@H](O)[C@H]1C[C@H]1N(C)C(C)=O

conformer	shape	relative energy (kJ/mol)
1	C1-N2-C3-O4 159°; N2-C3-O4-H18 166°; N2-C3-C5-C6 86°; C6-C7-N8-C9 -44°; C7-N8-C10-C11 177°; hydrogen bond O4-H···O12 1.85 Å	0.00
2	C1-N2-C3-O4 178°; N2-C3-O4-H18 165°; N2-C3-C5-C6 87°; C6-C7-N8-C9 -54°; C7-N8-C10-C11 170°; hydrogen bond O4-H···O12 1.87 Å	2.77
3	C1-N2-C3-O4 -67°; N2-C3-O4-H18 172°; N2-C3-C5-C6 78°; C6-C7-N8-C9 -56°; C7-N8-C10-C11 171°; hydrogen bond O4-H···O12 1.89 Å	3.80
4	C1-N2-C3-O4 61°; N2-C3-O4-H18 -66°; N2-C3-C5-C6 66°; C6-C7-N8-C9 138°; C7-N8-C10-C11 14°	3.80
5	C1-N2-C3-O4 60°; N2-C3-O4-H18 64°; N2-C3-C5-C6 -159°; C6-C7-N8-C9 -37°; C7-N8-C10-C11 -7°	4.44

CN[C@@H](O)[C@@H]1CCN[C@@H](CN[C@@H]2N[C@H]3CCCC[C@H]3N2)C1

conformer	shape	relative energy (kJ/mol)
1	C1-N2-C3-O4 -75°; N2-C3-O4-H27 -43°; N2-C3-C5-C6 -179°; N8-C9-C10-N11 178°; C9-C10-N11-C12 71°; C3 on C5 axial; C10 on C9 equatorial; N13 on C14 axial; N20 on C19 equatorial	0.00
2	C1-N2-C3-O4 63°; N2-C3-O4-H27 -65°; N2-C3-C5-C6 -65°; N8-C9-C10-N11 54°; C9-C10-N11-C12 163°; C3 on C5 axial; C10 on C9 equatorial; N13 on C14 axial; N20 on C19 equatorial	0.67
3	C1-N2-C3-O4 66°; N2-C3-O4-H27 -63°; N2-C3-C5-C6 65°; N8-C9-C10-N11 -60°; C9-C10-N11-C12 -77°; C3 on C5 axial; C10 on C9 equatorial; N13 on C14 axial; N20 on C19 equatorial	1.02
4	C1-N2-C3-O4 -56°; N2-C3-O4-H27 -65°; N2-C3-C5-C6 175°; N8-C9-C10-N11 -51°; C9-C10-N11-C12 -57°; hydrogen bond N20-H···N8 2.24 Å	1.59
5	C1-N2-C3-O4 66°; N2-C3-O4-H27 -65°; N2-C3-C5-C6 64°; N8-C9-C10-N11 -62°; C9-C10-N11-C12 166°	2.71